Bond dissociation enthalpies, computed (isolated molecules, 298.15 K, some bonds left out, machine-learned potential, ±0.03 eV):

CCc1cccc(C(=O)OCC(=O)O)c1:

{"bond": "C-C", "radicals_formed": "[CH3] (methyl radical) + [CH2]c1cccc(C(=O)OCC(=O)O)c1", "bond_dissociation_enthalpy_ev": 3.383}
{"bond": "C-O", "radicals_formed": "CCc1cccc(C([O])=O)c1 + [CH2]C(=O)O", "bond_dissociation_enthalpy_ev": 3.573}
{"bond": "C-H", "radicals_formed": "C[CH]c1cccc(C(=O)OCC(=O)O)c1 + [H] (hydrogen atom)", "bond_dissociation_enthalpy_ev": 3.803}
{"bond": "C-C", "radicals_formed": "[CH2]OC(=O)c1cccc(CC)c1 + O=[C]O", "bond_dissociation_enthalpy_ev": 3.873}
{"bond": "C-H", "radicals_formed": "CCc1cccc(C(=O)O[CH]C(=O)O)c1 + [H] (hydrogen atom)", "bond_dissociation_enthalpy_ev": 3.985}
{"bond": "C-O", "radicals_formed": "CCc1cccc([C]=O)c1 + [O]CC(=O)O", "bond_dissociation_enthalpy_ev": 4.382}
{"bond": "C-H", "radicals_formed": "[CH2]Cc1cccc(C(=O)OCC(=O)O)c1 + [H] (hydrogen atom)", "bond_dissociation_enthalpy_ev": 4.420}
{"bond": "C-C", "radicals_formed": "[CH2]C (ethyl radical) + O=C(O)COC(=O)c1c[c]ccc1", "bond_dissociation_enthalpy_ev": 4.456}
{"bond": "C-O", "radicals_formed": "CCc1cccc(C(=O)OC[C]=O)c1 + [OH] (hydroxyl radical)", "bond_dissociation_enthalpy_ev": 4.729}
{"bond": "C-C", "radicals_formed": "CCc1c[c]ccc1 + O=[C]OCC(=O)O", "bond_dissociation_enthalpy_ev": 4.741}
{"bond": "O-H", "radicals_formed": "CCc1cccc(C(=O)OCC([O])=O)c1 + [H] (hydrogen atom)", "bond_dissociation_enthalpy_ev": 4.819}
{"bond": "C-H", "radicals_formed": "CCc1[c]ccc(C(=O)OCC(=O)O)c1 + [H] (hydrogen atom)", "bond_dissociation_enthalpy_ev": 4.885}
{"bond": "C-H", "radicals_formed": "CCc1c[c]cc(C(=O)OCC(=O)O)c1 + [H] (hydrogen atom)", "bond_dissociation_enthalpy_ev": 4.894}
{"bond": "C-H", "radicals_formed": "CCc1[c]c(C(=O)OCC(=O)O)ccc1 + [H] (hydrogen atom)", "bond_dissociation_enthalpy_ev": 4.926}
{"bond": "C-H", "radicals_formed": "CCc1cc[c]c(C(=O)OCC(=O)O)c1 + [H] (hydrogen atom)", "bond_dissociation_enthalpy_ev": 4.944}

CN(C)c1cc(S)cc(-c2ccccc2)c1:

{"bond": "C-N", "radicals_formed": "[CH3] (methyl radical) + C[N]c1cc(S)cc(-c2ccccc2)c1", "bond_dissociation_enthalpy_ev": 3.057}
{"bond": "S-H", "radicals_formed": "CN(C)c1cc([S])cc(-c2ccccc2)c1 + [H] (hydrogen atom)", "bond_dissociation_enthalpy_ev": 3.479}
{"bond": "C-S", "radicals_formed": "CN(C)c1c[c]cc(-c2ccccc2)c1 + [SH] (sulfanyl radical)", "bond_dissociation_enthalpy_ev": 3.806}
{"bond": "C-H", "radicals_formed": "[CH2]N(C)c1cc(S)cc(-c2ccccc2)c1 + [H] (hydrogen atom)", "bond_dissociation_enthalpy_ev": 3.915}
{"bond": "C-N", "radicals_formed": "C[N]C + Sc1c[c]cc(-c2ccccc2)c1", "bond_dissociation_enthalpy_ev": 4.118}
{"bond": "C-H", "radicals_formed": "CN(C)c1[c]c(S)cc(-c2ccccc2)c1 + [H] (hydrogen atom)", "bond_dissociation_enthalpy_ev": 4.846}
{"bond": "C-H", "radicals_formed": "CN(C)c1[c]c(-c2ccccc2)cc(S)c1 + [H] (hydrogen atom)", "bond_dissociation_enthalpy_ev": 4.846}
{"bond": "C-H", "radicals_formed": "CN(C)c1cc(S)cc(-c2c[c]ccc2)c1 + [H] (hydrogen atom)", "bond_dissociation_enthalpy_ev": 4.877}
{"bond": "C-H", "radicals_formed": "CN(C)c1cc(S)cc(-c2[c]cccc2)c1 + [H] (hydrogen atom)", "bond_dissociation_enthalpy_ev": 4.879}
{"bond": "C-H", "radicals_formed": "CN(C)c1cc(S)cc(-c2cc[c]cc2)c1 + [H] (hydrogen atom)", "bond_dissociation_enthalpy_ev": 4.896}
{"bond": "C-H", "radicals_formed": "CN(C)c1cc(S)[c]c(-c2ccccc2)c1 + [H] (hydrogen atom)", "bond_dissociation_enthalpy_ev": 4.936}
{"bond": "C-C", "radicals_formed": "CN(C)c1c[c]cc(S)c1 + [c]1ccccc1 (phenyl radical)", "bond_dissociation_enthalpy_ev": 5.105}

C=CC(O)C(=O)OCS(C)(=O)=O:

{"bond": "C-S", "radicals_formed": "[CH2]OC(=O)C(O)C=C + C[S](=O)=O", "bond_dissociation_enthalpy_ev": 2.920}
{"bond": "C-S", "radicals_formed": "C=CC(O)C(=O)OC[S](=O)=O + [CH3] (methyl radical)", "bond_dissociation_enthalpy_ev": 3.156}
{"bond": "C-H", "radicals_formed": "C=C[C](O)C(=O)OCS(C)(=O)=O + [H] (hydrogen atom)", "bond_dissociation_enthalpy_ev": 3.179}
{"bond": "C-C", "radicals_formed": "C=C[CH]O + CS(=O)(=O)CO[C]=O", "bond_dissociation_enthalpy_ev": 3.285}
{"bond": "C-O", "radicals_formed": "C=C[CH]C(=O)OCS(C)(=O)=O + [OH] (hydroxyl radical)", "bond_dissociation_enthalpy_ev": 3.334}
{"bond": "C-C", "radicals_formed": "[CH]=C (vinyl radical) + CS(=O)(=O)COC(=O)[CH]O", "bond_dissociation_enthalpy_ev": 3.723}
{"bond": "C-O", "radicals_formed": "C=CC(O)C([O])=O + [CH2]S(C)(=O)=O", "bond_dissociation_enthalpy_ev": 3.923}
{"bond": "C-H", "radicals_formed": "C=CC(O)C(=O)O[CH]S(C)(=O)=O + [H] (hydrogen atom)", "bond_dissociation_enthalpy_ev": 4.399}
{"bond": "C-H", "radicals_formed": "[CH2]S(=O)(=O)COC(=O)C(O)C=C + [H] (hydrogen atom)", "bond_dissociation_enthalpy_ev": 4.544}
{"bond": "C-H", "radicals_formed": "C=[C]C(O)C(=O)OCS(C)(=O)=O + [H] (hydrogen atom)", "bond_dissociation_enthalpy_ev": 4.798}
{"bond": "O-H", "radicals_formed": "C=CC([O])C(=O)OCS(C)(=O)=O + [H] (hydrogen atom)", "bond_dissociation_enthalpy_ev": 4.822}
{"bond": "C-H", "radicals_formed": "[CH]=CC(O)C(=O)OCS(C)(=O)=O + [H] (hydrogen atom)", "bond_dissociation_enthalpy_ev": 4.866}

CN=C(Cc1ccc(N)cc1)C1CC1:

{"bond": "C-N", "radicals_formed": "[CH3] (methyl radical) + [N]=C(Cc1ccc(N)cc1)C1CC1", "bond_dissociation_enthalpy_ev": 3.136}
{"bond": "C-C", "radicals_formed": "CN=[C]C1CC1 + [CH2]c1ccc(N)cc1", "bond_dissociation_enthalpy_ev": 3.170}
{"bond": "C-H", "radicals_formed": "CN=C([CH]c1ccc(N)cc1)C1CC1 + [H] (hydrogen atom)", "bond_dissociation_enthalpy_ev": 3.585}
{"bond": "C-H", "radicals_formed": "[CH2]N=C(Cc1ccc(N)cc1)C1CC1 + [H] (hydrogen atom)", "bond_dissociation_enthalpy_ev": 3.761}
{"bond": "N-H", "radicals_formed": "CN=C(Cc1ccc([NH])cc1)C1CC1 + [H] (hydrogen atom)", "bond_dissociation_enthalpy_ev": 3.913}
{"bond": "C-C", "radicals_formed": "[CH2]C(=NC)C1CC1 + Nc1cc[c]cc1", "bond_dissociation_enthalpy_ev": 4.021}
{"bond": "C-C", "radicals_formed": "CN=[C]Cc1ccc(N)cc1 + [CH]1CC1", "bond_dissociation_enthalpy_ev": 4.221}
{"bond": "C-H", "radicals_formed": "CN=C(Cc1ccc(N)cc1)[C]1CC1 + [H] (hydrogen atom)", "bond_dissociation_enthalpy_ev": 4.286}
{"bond": "C-N", "radicals_formed": "CN=C(Cc1cc[c]cc1)C1CC1 + [NH2] (amino radical)", "bond_dissociation_enthalpy_ev": 4.511}
{"bond": "C-H", "radicals_formed": "CN=C(Cc1ccc(N)cc1)C1[CH]C1 + [H] (hydrogen atom)", "bond_dissociation_enthalpy_ev": 4.722}
{"bond": "C-H", "radicals_formed": "CN=C(Cc1[c]cc(N)cc1)C1CC1 + [H] (hydrogen atom)", "bond_dissociation_enthalpy_ev": 4.884}
{"bond": "C-H", "radicals_formed": "CN=C(Cc1c[c]c(N)cc1)C1CC1 + [H] (hydrogen atom)", "bond_dissociation_enthalpy_ev": 4.901}